# Computed conformers (isolated molecules, atoms numbered as in the SMILES, hydrogens last, from a machine-learned potential, ±0.4 kJ/mol)

## O=[N+]([O-])c1ccc([C@@H]2CCC=C2CF)cc1

| conformer | shape | ΔE (kJ/mol) |
| --- | --- | --- |
| 1 | O1-N2-C4-C5 -1°; C6-C7-C8-C9 50°; C11-C12-C13-F14 128° | 0.00 |
| 2 | O1-N2-C4-C5 -178°; C6-C7-C8-C9 -122°; C11-C12-C13-F14 124° | 1.64 |
| 3 | O1-N2-C4-C5 179°; C6-C7-C8-C9 66°; C11-C12-C13-F14 -1° | 1.80 |
| 4 | O1-N2-C4-C5 180°; C6-C7-C8-C9 -112°; C11-C12-C13-F14 -114° | 4.74 |
| 5 | O1-N2-C4-C5 178°; C6-C7-C8-C9 -112°; C11-C12-C13-F14 -121° | 4.92 |

## O=[N+]([O-])c1ccc([C@@H]2CCC=C2CO)cc1

| conformer | shape | ΔE (kJ/mol) |
| --- | --- | --- |
| 1 | O1-N2-C4-C5 -1°; C6-C7-C8-C9 46°; C11-C12-C13-O14 124°; C12-C13-O14-H27 -62° | 0.00 |
| 2 | O1-N2-C4-C5 179°; C6-C7-C8-C9 66°; C11-C12-C13-O14 3°; C12-C13-O14-H27 58° | 1.88 |
| 3 | O1-N2-C4-C5 179°; C6-C7-C8-C9 66°; C11-C12-C13-O14 127°; C12-C13-O14-H27 80° | 2.23 |
| 4 | O1-N2-C4-C5 179°; C6-C7-C8-C9 69°; C11-C12-C13-O14 -6°; C12-C13-O14-H27 -63° | 2.36 |
| 5 | O1-N2-C4-C5 1°; C6-C7-C8-C9 60°; C11-C12-C13-O14 127°; C12-C13-O14-H27 169° | 3.44 |

## OB(O)C1=CCC[C@@H]1C(F)F

| conformer | shape | ΔE (kJ/mol) |
| --- | --- | --- |
| 1 | H12-O1-B2-O3 172°; O1-B2-O3-H13 -2°; O1-B2-C4-C5 166°; C7-C8-C9-F10 -179° | 0.00 |
| 2 | H12-O1-B2-O3 178°; O1-B2-O3-H13 0°; O1-B2-C4-C5 -11°; C7-C8-C9-F10 66° | 2.23 |
| 3 | H12-O1-B2-O3 2°; O1-B2-O3-H13 -176°; O1-B2-C4-C5 -152°; C7-C8-C9-F10 -173° | 9.35 |